## Computed bond strengths of C#CCC(CC=O)OC(F)(F)F (gas phase, 298.15 K, machine-learned potential, ±0.5 kcal/mol)

| bond | radicals formed | bond dissociation enthalpy (kcal/mol) |
| --- | --- | --- |
| C-H | [C]#CCC(CC=O)OC(F)(F)F + [H] (hydrogen atom) | 132.7 |
| C-F | C#CCC(CC=O)O[C](F)F + [F] (fluorine atom) | 127.0 |
| C-C | [C]#C + [CH2]C(CC=O)OC(F)(F)F | 125.3 |
| C-O | C#CCC([O])CC=O + F[C](F)F | 104.3 |
| C-H | C#CC[C](CC=O)OC(F)(F)F + [H] (hydrogen atom) | 99.0 |
| C-O | C#CC[CH]CC=O + [O]C(F)(F)F | 98.4 |
| C-H | C#CCC([CH]C=O)OC(F)(F)F + [H] (hydrogen atom) | 92.7 |
| C-H | C#C[CH]C(CC=O)OC(F)(F)F + [H] (hydrogen atom) | 90.3 |
| C-H | C#CCC(C[C]=O)OC(F)(F)F + [H] (hydrogen atom) | 89.6 |
| C-C | C#CCC([CH2])OC(F)(F)F + [CH]=O (formyl radical) | 83.4 |
| C-C | C#CC[CH]OC(F)(F)F + [CH2]C=O | 82.8 |
| C-C | C#C[CH2] + O=CC[CH]OC(F)(F)F | 78.5 |